Computed forces (±0.00018 hartree/bohr), one bond to hydrogen stretched or pressed. Atoms in the order of the SMILES, hydrogens last

molecule	bond	relaxed length (bohr)	length (bohr)	force on H, away from its neighbour (hartree/bohr)	energy above the relaxed shape (hartree)
C=C(C)CC(=O)C[C@@H](O)CO	C8–H21	2.060	2.679	-0.0847	0.0357